# Bonds broken and formed (computed, isolated molecules, 298.15 K, bond dissociation enthalpies in kcal/mol, ±0.4 kcal/mol)

CC(=O)F + methane (C) -> CCC(=O)F + hydrogen ([H][H])
Broken: C-H in CC(=O)F 98.7, C-H in methane (C) 104.7
Formed: C-C in CCC(=O)F 86.9, H-H in hydrogen ([H][H]) 104.1
ΔH = 203.4 - 191.0 = 12.4 kcal/mol